# Computed geometry (gas phase, Å, at the energy minimum)

## CC(C)N[C@]1(F)[N@](C(F)(F)F)[C@]1(Cl)C/C=N/O, C8H12ClF4N3O

Rotational constants (GHz): 0.503, 0.317, 0.293

29
CC(C)N[C@]1(F)[N@](C(F)(F)F)[C@]1(Cl)C/C=N/O C8H12ClF4N3O
C 3.2598 0.9648 -0.4357
C 1.9923 0.7108 -1.2290
C 1.8789 -0.7461 -1.6411
N 0.8507 1.0887 -0.3774
C -0.4105 0.9556 -0.9672
F -0.5014 1.4707 -2.2274
N -1.5985 1.1659 -0.2085
C -1.6469 1.6542 1.1142
F -0.8458 1.0515 1.9960
F -1.2983 2.9423 1.0929
F -2.8841 1.5486 1.5774
C -1.3094 -0.1930 -0.6391
Cl -2.3979 -0.7752 -1.8939
C -0.8983 -1.2946 0.3100
C -2.0469 -1.8126 1.1144
N -1.9238 -1.8716 2.3798
O -3.0779 -2.4050 2.9616
H 4.1349 0.7297 -1.0389
H 3.3327 2.0094 -0.1318
H 3.2744 0.3446 0.4600
H 2.0060 1.3274 -2.1327
H 2.7213 -1.0123 -2.2771
H 0.9660 -0.9376 -2.2053
H 1.8933 -1.3906 -0.7621
H 0.9692 2.0309 -0.0245
H -0.1138 -0.9378 0.9705
H -0.4960 -2.0996 -0.3076
H -2.9587 -2.1431 0.6244
H -2.8715 -2.3763 3.8981

## CC(C)N[C@H]1CS1, C5H11NS

Rotational constants (GHz): 4.336, 1.154, 1.122

18
CC(C)N[C@H]1CS1 C5H11NS
C -1.6130 -0.4633 -0.8511
C -0.8382 0.2381 0.2512
C -1.3950 1.6250 0.5128
N 0.5729 0.3732 -0.1187
C 1.2901 -0.8296 -0.2344
C 2.7151 -0.8685 0.1097
S 1.7177 -1.8226 1.2982
H -1.5065 0.0830 -1.7885
H -1.2706 -1.4856 -1.0024
H -2.6696 -0.5064 -0.5904
H -0.9136 -0.3597 1.1703
H -0.8309 2.1333 1.2959
H -1.3456 2.2281 -0.3937
H -2.4333 1.5639 0.8341
H 1.0372 0.9831 0.5428
H 0.9572 -1.4777 -1.0315
H 3.1483 0.0413 0.5051
H 3.3780 -1.4555 -0.5095

## CC(C)N[C@H]1CSC[C@H](O)C[C@@H]1C#N, C10H18N2OS

Rotational constants (GHz): 0.880, 0.432, 0.384

32
CC(C)N[C@H]1CSC[C@H](O)C[C@@H]1C#N C10H18N2OS
C -0.4808 -0.2359 3.1668
C -1.2650 0.0135 1.8885
C -2.7526 -0.1895 2.1172
N -0.8435 -0.9125 0.8425
C 0.5230 -0.8398 0.3756
C 0.7092 -1.8651 -0.7351
S -0.2624 -1.5842 -2.2351
C 0.7382 -0.2763 -2.9747
C 0.4113 1.1468 -2.5238
O 1.4388 2.0233 -2.9624
C 0.0967 1.3251 -1.0361
C 0.9802 0.6039 -0.0029
C 2.3904 0.6019 -0.3945
N 3.4928 0.5821 -0.7480
H 0.5850 -0.0454 3.0413
H -0.8406 0.4183 3.9597
H -0.6072 -1.2717 3.4816
H -1.1124 1.0627 1.5908
H -3.3169 -0.0083 1.2015
H -3.1203 0.4942 2.8807
H -2.9434 -1.2126 2.4393
H -1.4715 -0.8606 0.0483
H 1.1782 -1.1551 1.1927
H 0.3862 -2.8324 -0.3536
H 1.7580 -1.9423 -1.0214
H 1.7839 -0.5050 -2.7645
H 0.6057 -0.3434 -4.0528
H -0.4765 1.4807 -3.0615
H 2.2738 1.7363 -2.5794
H -0.9305 1.0099 -0.8534
H 0.1383 2.3982 -0.8492
H 0.9340 1.1830 0.9218

## CC(C)N[C@H]1CSC[C@@H](O)C[C@H]1C#N, C10H18N2OS

Rotational constants (GHz): 0.824, 0.443, 0.391

32
CC(C)N[C@H]1CSC[C@@H](O)C[C@H]1C#N C10H18N2OS
C -3.0922 0.8245 -0.2653
C -1.7367 0.7378 -0.9447
C -1.6787 1.6550 -2.1551
N -0.7239 1.1239 0.0375
C 0.6696 0.9203 -0.2783
C 1.4944 1.4147 0.9049
S 1.2848 0.4982 2.4529
C 2.2186 -0.9919 2.0346
C 1.4053 -2.0926 1.3622
O 0.6178 -2.7859 2.3147
C 0.5108 -1.6350 0.2088
C 1.0969 -0.5325 -0.6902
C 0.7656 -0.7780 -2.0969
N 0.5231 -0.9648 -3.2128
H -3.2748 1.8436 0.0753
H -3.1432 0.1590 0.5983
H -3.8838 0.5393 -0.9561
H -1.5953 -0.2958 -1.2881
H -1.8406 2.6865 -1.8415
H -0.7233 1.5899 -2.6723
H -2.4518 1.3774 -2.8705
H -0.9280 0.7112 0.9397
H 0.9244 1.5654 -1.1232
H 2.5584 1.4188 0.6641
H 1.1877 2.4345 1.1306
H 3.0696 -0.6911 1.4217
H 2.6118 -1.3919 2.9679
H 2.1155 -2.8371 0.9963
H -0.0025 -2.1526 2.6897
H -0.4272 -1.2725 0.6321
H 0.2583 -2.5117 -0.3847
H 2.1896 -0.5666 -0.6516

## CC(C)NC[C@H](C)c1nc(C#Cc2ccn[nH]2)cc(/C=N/O)n1, C16H20N6O

Rotational constants (GHz): 0.231, 0.139, 0.103

43
CC(C)NC[C@H](C)c1nc(C#Cc2ccn[nH]2)cc(/C=N/O)n1 C16H20N6O
C -2.8385 -2.6703 -2.4355
C -1.8315 -2.9071 -1.3239
C -2.3747 -2.4015 0.0037
N -0.5940 -2.2076 -1.6624
C 0.5672 -2.6351 -0.8992
C 1.7822 -1.7918 -1.2664
C 3.0038 -2.2143 -0.4558
C 1.4642 -0.3382 -1.0402
N 1.0997 0.0038 0.1961
C 0.7853 1.2918 0.3925
C 0.3708 1.6715 1.7077
C 0.0033 2.0158 2.8080
C -0.4267 2.3765 4.1038
C -0.8123 3.5890 4.6486
C -1.1338 3.2907 5.9822
N -0.9652 1.9982 6.2562
N -0.5376 1.4665 5.1073
C 0.8464 2.2344 -0.6278
C 1.2642 1.7721 -1.8701
C 1.3929 2.6478 -3.0398
N 1.1293 3.8918 -2.9296
O 1.3098 4.5418 -4.1439
N 1.5747 0.4889 -2.0849
H -2.4734 -3.0573 -3.3878
H -3.7842 -3.1616 -2.2121
H -3.0203 -1.6011 -2.5464
H -1.6535 -3.9909 -1.2373
H -1.6732 -2.5645 0.8199
H -2.5725 -1.3319 -0.0652
H -3.3025 -2.9164 0.2526
H -0.4025 -2.3389 -2.6487
H 0.8070 -3.6985 -1.0472
H 0.3633 -2.4887 0.1614
H 1.9911 -1.9036 -2.3319
H 3.2184 -3.2710 -0.6125
H 2.8218 -2.0498 0.6056
H 3.8831 -1.6409 -0.7462
H -0.8500 4.5357 4.1424
H -1.4798 3.9553 6.7542
H -0.3362 0.4846 5.0530
H 0.5886 3.2691 -0.4675
H 1.7121 2.2046 -3.9774
H 1.0834 5.4511 -3.9355

## CC(C)NC[C@H]1C[C@H]2CN[C@H]3C[C@H](CO)[C@@H]3[C@@H]2C1, C15H28N2O

Rotational constants (GHz): 0.804, 0.185, 0.157

46
CC(C)NC[C@H]1C[C@H]2CN[C@H]3C[C@H](CO)[C@@H]3[C@@H]2C1 C15H28N2O
C -1.8356 -3.7337 -3.7835
C -1.6271 -3.5420 -2.2918
C -1.2551 -4.8584 -1.6281
N -0.5682 -2.5553 -2.0947
C -0.4586 -2.0526 -0.7337
C 0.4985 -0.8758 -0.6622
C 0.0216 0.3363 -1.5173
C 0.3484 1.5213 -0.6238
C -0.1903 2.9228 -0.8894
N 0.3915 3.9244 0.0570
C 0.9557 3.2545 1.2162
C 0.9891 3.8111 2.6551
C 0.6541 2.3628 3.1381
C 1.8817 1.5503 3.4882
O 1.5730 0.1986 3.7982
C 0.0429 2.1510 1.7253
C -0.0951 0.9879 0.7474
C 0.6484 -0.3405 0.7937
H -2.1168 -2.7953 -4.2639
H -2.6250 -4.4591 -3.9747
H -0.9143 -4.0910 -4.2434
H -2.5719 -3.1881 -1.8476
H -1.1454 -4.7527 -0.5502
H -2.0271 -5.6055 -1.8122
H -0.3113 -5.2205 -2.0360
H -0.7460 -1.7722 -2.7124
H -1.4378 -1.7437 -0.3266
H -0.0859 -2.8525 -0.0923
H 1.4644 -1.2174 -1.0369
H -1.0603 0.2818 -1.6832
H 0.5092 0.3771 -2.4913
H 1.4421 1.5957 -0.5989
H -1.2790 2.9189 -0.7811
H 0.0285 3.2471 -1.9070
H 1.1055 4.4502 -0.4275
H 1.9496 2.8388 1.0129
H 0.1560 4.4874 2.8372
H 1.9180 4.2572 3.0087
H -0.0569 2.2969 3.9642
H 2.5783 1.5065 2.6516
H 2.4043 2.0266 4.3245
H 1.0056 0.1971 4.5715
H -0.9417 2.6245 1.7862
H -1.1623 0.7495 0.6603
H 0.2465 -1.0339 1.5311
H 1.6990 -0.1862 1.0423